**Computed conformers of CN[C@H]1CC[C@H](NS(=O)(=O)c2ccc(C(C)C)c(Cl)c2Br)C1 (isolated molecules, atoms numbered as in the SMILES, hydrogens last, from a machine-learned potential, ±0.1 kcal/mol)**

conformer: shape | ΔE (kcal/mol)
1: C1-N2-C3-C4 178°; C5-C6-N7-S8 158°; C6-N7-S8-O9 53°; N7-S8-C11-C12 120°; C13-C14-C15-C16 28° | 0.00
2: C1-N2-C3-C4 -61°; C5-C6-N7-S8 149°; C6-N7-S8-O9 -52°; N7-S8-C11-C12 -114°; C13-C14-C15-C16 -97° | 0.22
3: C1-N2-C3-C4 64°; C5-C6-N7-S8 72°; C6-N7-S8-O9 171°; N7-S8-C11-C12 -118°; C13-C14-C15-C16 27° | 0.43
4: C1-N2-C3-C4 172°; C5-C6-N7-S8 166°; C6-N7-S8-O9 -173°; N7-S8-C11-C12 -117°; C13-C14-C15-C16 -116° | 0.45
5: C1-N2-C3-C4 78°; C5-C6-N7-S8 89°; C6-N7-S8-O9 175°; N7-S8-C11-C12 -119°; C13-C14-C15-C16 115° | 1.22